# Bond dissociation enthalpy by substituent, calculated (gas phase, 298.15 K, ±0.018 eV)

substituent: molecule | product | bond dissociation enthalpy (eV)
H: CC(C)CN | [CH3] + C[CH]CN | 3.848
phenyl: CC(CN)Cc1ccccc1 | [CH3] + NC[CH]Cc1ccccc1 | 3.896
carbamoyl: CC(CN)CC(N)=O | [CH3] + NC[CH]CC(N)=O | 3.822
nitro: CC(CN)C[N+](=O)[O-] | [CH3] + NC[CH]C[N+](=O)[O-] | 3.862
acetyl: CC(=O)CC(C)CN | CC(=O)C[CH]CN + [CH3] | 3.910
methyl: CCC(C)CN | CC[CH]CN + [CH3] | 3.825
formyl: CC(CN)CC=O | [CH3] + NC[CH]CC=O | 3.896
ethyl: CCCC(C)CN | CCC[CH]CN + [CH3] | 3.821
mercapto: CC(CN)CS | [CH3] + NC[CH]CS | 3.811
methoxy: COCC(C)CN | COC[CH]CN + [CH3] | 3.909
methoxycarbonyl: COC(=O)CC(C)CN | COC(=O)C[CH]CN + [CH3] | 3.906
benzyl: CC(CN)CCc1ccccc1 | [CH3] + NC[CH]CCc1ccccc1 | 3.852
cyclopropyl: CC(CN)CC1CC1 | [CH3] + NC[CH]CC1CC1 | 3.853
fluoro: CC(CN)CF | [CH3] + NC[CH]CF | 3.884
tert-butyl: CC(CN)CC(C)(C)C | [CH3] + CC(C)(C)C[CH]CN | 3.745
methylsulfonyl: CC(CN)CS(C)(=O)=O | [CH3] + CS(=O)(=O)C[CH]CN | 3.790
cyano: CC(CN)CC#N | [CH3] + N#CC[CH]CN | 3.955
isopropyl: CC(C)CC(C)CN | CC(C)C[CH]CN + [CH3] | 3.821
vinyl: C=CCC(C)CN | C=CC[CH]CN + [CH3] | 3.864
ethynyl: C#CCC(C)CN | C#CC[CH]CN + [CH3] | 3.916

fluoro: NCC(Cl)CF | NC[CH]Cl + [CH2]F | 3.911
methyl: CCC(Cl)CN | [CH2]C + NC[CH]Cl | 3.842
H: CC(Cl)CN | [CH3] + NC[CH]Cl | 3.881
aminomethyl: NCCC(Cl)CN | [CH2]CN + NC[CH]Cl | 3.896
dimethylphosphino: CP(C)CC(Cl)CN | [CH2]P(C)C + NC[CH]Cl | 3.617
methoxy: COCC(Cl)CN | [CH2]OC + NC[CH]Cl | 3.709
cyclobutyl: NCC(Cl)CC1CCC1 | NC[CH]Cl + [CH2]C1CCC1 | 3.816

ethyl: CCCSCC(C)(C)C | CCC[S] + [CH2]C(C)(C)C | 3.190
bromo: CC(C)(C)CSCBr | [CH2]C(C)(C)C + [S]CBr | 3.305
aminomethyl: CC(C)(C)CSCCN | [CH2]C(C)(C)C + NCC[S] | 3.202
trifluoromethyl: CC(C)(C)CSCC(F)(F)F | [CH2]C(C)(C)C + FC(F)(F)C[S] | 3.259
phenyl: CC(C)(C)CSCc1ccccc1 | [CH2]C(C)(C)C + [S]Cc1ccccc1 | 3.289
ethynyl: C#CCSCC(C)(C)C | C#CC[S] + [CH2]C(C)(C)C | 3.286
methylthio: CSCSCC(C)(C)C | CSC[S] + [CH2]C(C)(C)C | 3.251
methylsulfonyl: CC(C)(C)CSCS(C)(=O)=O | [CH2]C(C)(C)C + CS(=O)(=O)C[S] | 3.359
isopropyl: CC(C)CSCC(C)(C)C | CC(C)C[S] + [CH2]C(C)(C)C | 3.192
methoxycarbonyl: COC(=O)CSCC(C)(C)C | COC(=O)C[S] + [CH2]C(C)(C)C | 3.292
fluoro: CC(C)(C)CSCF | [CH2]C(C)(C)C + FC[S] | 3.230
cyclopropyl: CC(C)(C)CSCC1CC1 | [CH2]C(C)(C)C + [S]CC1CC1 | 3.204
methoxy: COCSCC(C)(C)C | COC[S] + [CH2]C(C)(C)C | 3.245
mercapto: CC(C)(C)CSCS | [CH2]C(C)(C)C + [S]CS | 3.250
dimethylamino: CN(C)CSCC(C)(C)C | CN(C)C[S] + [CH2]C(C)(C)C | 3.186
acetamido: CC(=O)NCSCC(C)(C)C | CC(=O)NC[S] + [CH2]C(C)(C)C | 3.320
carboxy: CC(C)(C)CSCC(=O)O | [CH2]C(C)(C)C + O=C(O)C[S] | 3.296
carbamoyl: CC(C)(C)CSCC(N)=O | [CH2]C(C)(C)C + NC(=O)C[S] | 3.261
benzyl: CC(C)(C)CSCCc1ccccc1 | [CH2]C(C)(C)C + [S]CCc1ccccc1 | 3.241
chloro: CC(C)(C)CSCCl | [CH2]C(C)(C)C + [S]CCl | 3.289